## Computed bonds broken and formed (gas phase, 298.15 K, bond dissociation enthalpies in kJ/mol, ±2 kJ/mol)

C=CCC=NN + ClCl (chlorine) → C=CCCl + NN=CCl: ΔH -101.1 kJ/mol
  broken: C-C in C=CCC=NN 327.8, Cl-Cl in ClCl (chlorine) 242.0
  formed: C-Cl in C=CCCl 290.4, C-Cl in NN=CCl 380.5

COCC(C)C=O + OO (hydrogen peroxide) → COCC(C)C(=O)O + O (water): ΔH -370.2 kJ/mol
  broken: C-H in COCC(C)C=O 373.4, O-O in OO (hydrogen peroxide) 209.5
  formed: C-O in COCC(C)C(=O)O 456.7, H-O in O (water) 496.4